Tautomers (computed, isolated molecules, 298.15 K, from a machine-learned potential, ±0.4 kcal/mol):

tautomer A      tautomer B      ΔH (A to B) (kcal/mol)  ΔG (A to B) (kcal/mol)
NCOC(O)=CO      NCOC(=O)CO      -27.0                   -27.2
NCOC(O)C=O      NCOC(=O)CO      -18.3                   -18.4
OCC=CC=C(O)CS   O=C(C=CCCO)CS   -7.7                    -8.8
OCCC=CC(O)C=S   O=C(C=CCCO)CS   -15.8                   -16.1
OCC=CCC(O)=CS   O=C(C=CCCO)CS   -8.3                    -8.4
OCC=CCC(O)C=S   O=C(C=CCCO)CS   -14.6                   -15.8
COCCC(C)=C(O)O  COCCC(C)C(=O)O  -21.0                   -21.2
N=C(O)CC(N)CS   NC(=O)CC(N)CS   -11.3                   -12.5
NC(O)=CC(N)CS   NC(=O)CC(N)CS   -19.2                   -19.8